Geometry (calculated, isolated molecules, Å, at the energy minimum)

43
C12H21BClF3N2O3
B -2.0670 0.1693 -3.2654
O -2.7322 1.3547 -3.3544
H -2.2439 0.4091 0.1224
F 0.2466 -3.8358 0.4748
C 0.1920 1.1920 1.0608
H 0.1850 -1.1178 -2.5319
C 0.0984 -1.0777 -0.4204
Cl 0.9169 1.2481 -1.5138
C -0.2052 2.6779 1.0188
H 1.6375 4.8125 3.0657
H -0.7976 -2.4184 -1.8679
C -1.7920 -0.4442 -1.8384
H -0.1662 3.2063 3.1744
C -0.5555 -1.3638 -1.7722
C 0.3002 3.4200 2.2183
H -1.3801 0.7452 2.3037
H 1.2722 1.1408 1.1894
H 0.0521 0.8311 3.0620
O 1.4346 -1.4891 -0.5237
C -1.5922 0.6186 -0.7275
H -1.7997 1.6281 -1.0727
H 0.1877 3.1410 0.1159
H -2.6770 -1.0343 -1.5836
H 3.0395 -3.3536 0.4128
N -0.3988 0.5027 2.2183
C -0.8391 -3.0819 0.7279
H 2.6387 -0.3410 0.6939
H -2.8680 1.6162 -4.2678
C 2.2633 -1.3653 0.6220
H -1.2964 2.7404 0.9748
F -1.7834 -3.5317 -0.1187
H 1.6980 -1.5910 1.5296
C 1.2914 4.3096 2.1744
H -0.5277 -1.2583 1.5526
H 4.1007 -2.2438 1.2966
F -1.2463 -3.3851 1.9658
O -1.7106 -0.4441 -4.4338
C 3.4110 -2.3324 0.4581
N -0.6452 -1.7099 0.6498
H 3.9530 -2.1182 -0.4610
H -1.2258 -1.2590 -4.3022
H 1.7762 4.5605 1.2397
C -0.1451 0.4725 -0.2672
SMILES: C=CC[C@@H](N)[C@]1(Cl)C[C@@H](B(O)O)C[C@@]1(NC(F)(F)F)OCC

40
C13H23NO2S
C -2.5381 -1.1614 1.5489
C 1.0180 0.7536 0.3433
H -0.3893 0.4528 -2.7916
H -0.9425 -3.3366 -3.0715
C 1.4209 -0.2523 1.3911
O 0.8879 0.0276 2.5912
H 2.7745 1.9834 0.6055
S -1.7818 -1.6644 -1.6383
H -2.7066 0.2818 -0.0076
C -1.9253 -0.1713 0.6061
C 0.2818 0.0466 -0.8109
C 1.2703 1.7118 -2.3604
H 2.6685 2.9370 -1.5212
C 2.2694 1.4473 -0.1985
H -2.9387 -1.7924 3.5194
H -0.4073 -1.6377 0.2821
H 0.3843 1.5069 0.8063
H 0.0078 -3.2745 -1.5773
C -0.4717 -2.6746 -2.3487
H 1.0726 2.4439 -3.1436
C 1.1969 -0.9267 3.6146
H -1.4683 0.6306 1.1850
H -2.0812 1.6072 -1.4944
H -3.0311 -2.0160 1.0985
H 2.9527 0.6731 -0.5766
C -2.4873 -1.0510 2.8757
C -1.1067 2.0746 -1.6126
H 0.7194 -0.5540 4.5135
N 1.8685 2.3978 -1.2222
H -1.1838 2.7921 -2.4302
H 1.0174 -0.6543 -1.2222
O 2.1344 -1.2043 1.1888
C -0.0355 1.0396 -1.9400
H -0.8718 2.6352 -0.7098
H 2.2724 -1.0012 3.7496
H -1.9952 -0.2097 3.3472
H 0.7989 -1.9019 3.3462
H 0.2730 -2.0681 -2.8601
C -0.8732 -0.8369 -0.3006
H 1.9458 0.9462 -2.7744
SMILES: C=CC[C@@H](SC)[C@@H]1[C@@H](C(=O)OC)CNC[C@@H]1C

40
C13H23NO2S
H -1.0996 2.8516 -2.8290
C -1.0638 -0.6293 0.7213
H -2.1549 0.4723 2.2007
H -2.3990 -1.2804 2.2820
H 0.1640 2.9658 -1.5966
H -0.6632 -1.6360 0.6062
H 1.5910 -0.6014 1.6287
N -0.5927 -0.6587 3.1097
O -2.9028 0.5478 -0.2873
H 2.1069 -0.7590 -3.1600
C 2.3754 -1.1432 -2.1828
C 2.1032 1.4850 1.5693
H -3.5032 -2.3188 -2.5017
H 3.9147 -1.9610 -0.9973
C 1.0745 0.3617 1.6519
H 2.6953 1.5195 2.4845
H 1.7060 -1.5538 -0.2147
C -0.7173 2.4093 -1.9120
H -3.2016 -0.5630 -2.6520
H -1.4912 2.4456 -1.1489
H 1.6107 2.4530 1.4547
H 4.3645 -1.5576 -2.7436
H 2.7957 1.3576 0.7400
S -0.2787 0.7081 -2.3021
C 3.6171 -1.5742 -1.9638
C -1.6511 -0.5017 2.1290
O -2.4172 -1.5266 -1.0009
C 0.7523 0.2724 -0.8656
C 0.0507 0.4084 0.4981
C -2.2070 -0.4387 -0.2470
H 1.5857 0.9753 -0.8839
H 0.4750 -1.7826 -1.4466
C 0.3595 0.4324 2.9952
C -3.4561 -1.3738 -1.9729
H -0.4208 1.3974 0.5394
H -0.1255 1.4193 3.0848
C 1.3022 -1.1363 -1.1381
H -4.4028 -1.1546 -1.4863
H -0.9884 -0.6807 4.0396
H 1.0924 0.3486 3.7982
SMILES: C=CC[C@@H](SC)[C@@H]1[C@@H](C)CNC[C@H]1C(=O)OC

40
C13H23NO2S
C 0.5196 3.9531 -0.6516
H -2.7489 0.4912 -0.7657
H 1.0706 0.6880 -0.6316
C 0.3724 -1.2973 -0.3847
H -1.5267 2.4757 0.1253
H -0.3860 -0.1609 3.6251
O 1.1160 -2.9265 1.1404
S -1.7528 -0.1249 1.6410
H -2.1181 -0.3412 3.9627
C 1.0094 -1.7742 -1.7086
C 2.0296 -3.3764 2.1455
C -1.3817 0.2000 3.3735
H -0.6769 0.1893 -3.8121
H 1.7134 -4.3821 2.3973
C 1.3124 -1.6621 0.7323
H 3.0457 -3.3781 1.7590
H -2.2650 -1.0426 -1.4648
H 1.9925 -1.3047 -1.8082
C -0.0677 -0.0080 -2.9290
H -1.4598 1.2604 3.6043
H -0.3638 4.1209 -1.2548
C 0.1012 0.2080 -0.4516
H 1.9833 -2.7287 3.0168
H -0.5518 -1.8527 -0.2255
H 0.8817 0.5179 -3.0630
H -2.7389 0.2886 -2.5160
H 1.4110 2.9565 0.9527
C 0.5049 3.1005 0.3719
C -0.7681 0.5364 -1.6783
H -0.6273 -1.9684 -2.8946
C -2.2086 0.0387 -1.5958
H 0.4566 0.6728 1.5848
H -0.7921 1.6239 -1.7836
C -0.3735 0.8025 0.8871
H 1.1575 -2.8531 -1.6786
C -0.6874 2.2994 0.7995
N 0.2319 -1.4333 -2.8848
H 1.4091 4.5100 -0.9082
O 2.1812 -0.9531 1.1817
H -1.0051 2.6344 1.7903
SMILES: C=CC[C@@H](SC)[C@@H]1[C@H](C)CNC[C@H]1C(=O)OC